# Computed conformers of O=C1C[C@H](CO)CN1C(F)(F)F (isolated molecules, atoms numbered as in the SMILES, hydrogens last, machine-learned potential, ±0.1 kcal/mol)

conformer: shape | relative energy (kcal/mol)
- 1: C3-C4-C5-O6 -178°; C4-C5-O6-H18 176°; C7-N8-C9-F10 -31° | 0.00
- 2: C3-C4-C5-O6 -57°; C4-C5-O6-H18 178°; C7-N8-C9-F10 -87° | 0.28
- 3: C3-C4-C5-O6 -177°; C4-C5-O6-H18 -180°; C7-N8-C9-F10 152° | 0.29
- 4: C3-C4-C5-O6 63°; C4-C5-O6-H18 180°; C7-N8-C9-F10 33° | 0.89
- 5: C3-C4-C5-O6 -48°; C4-C5-O6-H18 -60°; C7-N8-C9-F10 -36° | 1.41